## Bonds broken and formed, computed (isolated molecules, 298.15 K, bond dissociation enthalpies in kJ/mol, ±2 kJ/mol)

C=CC1CCCC(NC(C)=O)C1 + O → C=CO + CC(=O)NC1CCCCC1
Broken: C-C in C=CC1CCCC(NC(C)=O)C1 418.0, O-H in O 496.4
Formed: C-O in C=CO 458.8, C-H in CC(=O)NC1CCCCC1 414.8
ΔH = 914.4 - 873.6 = 40.8 kJ/mol